# Electron affinities of radicals (computed, gas phase, 298.15 K, from a machine-learned potential, ±2 kJ/mol)

| radical | anion | electron affinity (kJ/mol) |
| --- | --- | --- |
| [CH2]C(=O)OC(COC)OC(C)=O | [CH2-]C(=O)OC(COC)OC(C)=O | 215.0 |
| [CH2]C(=O)OCCc1ccc(C#N)cc1 | [CH2-]C(=O)OCCc1ccc(C#N)cc1 | 215.4 |
| C[Si](C)(C)C1NC(=O)[C]1[SiH3] | C[Si](C)(C)C1NC(=O)[C-]1[SiH3] | 215.7 |
| [O]C12CCCCC1CCCS2 | [O-]C12CCCCC1CCCS2 | 244.8 |
| [S]C1COOC1 | [S-]C1COOC1 | 249.8 |
| C[Si](C)(C)C1[N]C(=O)C1[SiH3] | C[Si](C)(C)C1[N-]C(=O)C1[SiH3] | 272.4 |